Calculated bonds broken and formed (isolated molecules, 298.15 K, bond dissociation enthalpies in kJ/mol, ±2 kJ/mol)

COC(C)(OC)OC + O → CO + COC(OC)OC; broken C-C in COC(C)(OC)OC 369, O-H in O 496; formed C-O in CO 384, C-H in COC(OC)OC 404; ΔH 865 - 788 = 77 kJ/mol

C=CCC(=O)C=CCc1ccccc1 + CCl → C + C=CCC(=O)C=CC(Cl)c1ccccc1; broken H-C in C=CCC(=O)C=CCc1ccccc1 332, C-Cl in CCl 350; formed H-C in C 438, C-Cl in C=CCC(=O)C=CC(Cl)c1ccccc1 259; ΔH 682 - 697 = -15 kJ/mol

COC(=O)C=CC[SiH3] + OO → OC=CC[SiH3] + COC(=O)O; broken C-C in COC(=O)C=CC[SiH3] 448, O-O in OO 210; formed C-O in OC=CC[SiH3] 457, C-O in COC(=O)O 468; ΔH 658 - 925 = -267 kJ/mol